Geometry (calculated, isolated molecules, Å, at the energy minimum):

**O/N=C\[C@H]1CCCNC1, C6H12N2O**

Rotational constants (GHz): 3.437, 1.002, 0.861

21
O/N=C\[C@H]1CCCNC1 C6H12N2O
O -0.3944 -3.0496 -1.1230
N 0.9683 -2.7230 -1.2370
C 1.2182 -1.5966 -0.6909
C 0.2436 -0.6899 -0.0067
C 0.9548 0.2359 0.9785
C -0.0247 1.2291 1.5934
C -0.7759 1.9762 0.5034
N -1.4628 1.0128 -0.3473
C -0.5233 0.1415 -1.0379
H -0.4283 -3.9136 -1.5385
H 2.2596 -1.3048 -0.7697
H -0.4899 -1.2997 0.5234
H 1.4494 -0.3497 1.7551
H 1.7376 0.7848 0.4437
H -0.7492 0.6942 2.2100
H 0.5037 1.9351 2.2352
H -1.5167 2.6451 0.9398
H -0.0605 2.5918 -0.0656
H -2.0424 1.4930 -1.0212
H -1.0723 -0.5214 -1.7039
H 0.2052 0.7089 -1.6407

**O/N=C/[C@H]1CCCO1, C5H9NO2**

Rotational constants (GHz): 6.259, 1.027, 0.941

17
O/N=C/[C@H]1CCCO1 C5H9NO2
O 2.0811 3.1784 -0.4381
N 0.8412 2.5276 -0.4807
C 0.9371 1.3464 -0.0189
C -0.2673 0.4714 -0.0105
C -0.1247 -0.7768 -0.8779
C -1.0334 -1.7600 -0.1498
C -0.7425 -1.4121 1.3013
O -0.4752 -0.0073 1.3217
H 1.8717 4.0471 -0.7870
H 1.8789 0.9594 0.3632
H -1.1315 1.0620 -0.3234
H -0.4059 -0.5898 -1.9112
H 0.9084 -1.1291 -0.8568
H -0.8209 -2.8012 -0.3821
H -2.0773 -1.5555 -0.3869
H -1.5762 -1.6101 1.9721
H 0.1365 -1.9503 1.6651

**O/N=C\[C@H]1CCCOC1, C6H11NO2**

Rotational constants (GHz): 3.284, 1.101, 0.986

20
O/N=C\[C@H]1CCCOC1 C6H11NO2
O 1.2894 -0.8520 2.7125
N 0.9893 0.5116 2.5277
C 0.7852 0.7724 1.2950
C 0.8523 -0.2008 0.1562
C -0.4241 -1.0522 0.0731
C -1.6057 -0.1954 -0.3685
C -1.2548 0.5651 -1.6348
O -0.0873 1.3531 -1.4608
C 1.0359 0.5478 -1.1585
H 1.4404 -0.8951 3.6587
H 0.5381 1.8090 1.1020
H 1.7072 -0.8589 0.3203
H -0.6147 -1.5264 1.0340
H -0.2581 -1.8467 -0.6597
H -1.8632 0.5200 0.4149
H -2.4853 -0.8156 -0.5473
H -2.0444 1.2566 -1.9199
H -1.0947 -0.1386 -2.4627
H 1.8907 1.2207 -1.1148
H 1.2039 -0.1747 -1.9672

**O/N=C/[C@H]1CCCc2ccc(/N=N/[C@H]3CCc4nnsc4C3)cc21, C17H19N5OS**

Rotational constants (GHz): 0.453, 0.085, 0.078

43
O/N=C/[C@H]1CCCc2ccc(/N=N/[C@H]3CCc4nnsc4C3)cc21 C17H19N5OS
O 1.2027 -3.7709 -4.1464
N 1.3499 -3.8942 -2.7557
C 2.0565 -2.9425 -2.2920
C 2.3588 -2.8922 -0.8292
C 3.8636 -3.0402 -0.5981
C 4.2115 -2.7519 0.8537
C 3.9163 -1.2933 1.1667
C 2.5302 -0.8838 0.7353
C 1.9542 0.2678 1.2897
C 0.6893 0.6941 0.9346
C -0.0308 -0.0531 0.0002
N -1.3479 0.2731 -0.4479
N -1.8199 1.3093 0.0550
C -3.1744 1.5935 -0.4244
C -4.1424 1.4381 0.7505
C -3.7720 2.3335 1.9332
C -3.4739 3.7143 1.4518
N -3.4334 4.7889 2.2953
N -3.1480 5.9004 1.7180
S -2.9040 5.6798 0.0587
C -3.1997 4.0162 0.1438
C -3.1919 3.0223 -0.9747
C 0.5227 -1.1943 -0.5577
C 1.8061 -1.6205 -0.2056
H 0.6633 -4.5337 -4.3646
H 2.4510 -2.1711 -2.9515
H 1.8515 -3.7459 -0.3713
H 4.1685 -4.0446 -0.8912
H 4.4018 -2.3378 -1.2424
H 3.6180 -3.3993 1.5045
H 5.2608 -2.9723 1.0484
H 4.0338 -1.0900 2.2319
H 4.6462 -0.6629 0.6495
H 2.5213 0.8322 2.0194
H 0.2511 1.5823 1.3641
H -3.4270 0.8881 -1.2185
H -5.1425 1.6941 0.3939
H -4.1632 0.3935 1.0601
H -4.5837 2.3653 2.6589
H -2.8946 1.9363 2.4458
H -2.3308 3.1738 -1.6261
H -4.0855 3.1496 -1.5889
H -0.0634 -1.7519 -1.2769

**O/N=C/[C@H]1CCCc2ccc3nccnc3c2CC1, C15H17N3O**

Rotational constants (GHz): 0.764, 0.236, 0.195

36
O/N=C/[C@H]1CCCc2ccc3nccnc3c2CC1 C15H17N3O
O -1.4346 3.8655 -3.1456
N -1.0077 2.6107 -2.6739
C 0.1609 2.6954 -2.1787
C 0.8630 1.5014 -1.6039
C 1.3693 1.8582 -0.1920
C 0.2745 2.3782 0.7563
C -0.1296 1.4474 1.9140
C -0.0363 -0.0479 1.7096
C 0.5236 -0.7970 2.7819
C 0.6443 -2.1573 2.7453
C 0.2085 -2.8540 1.5987
N 0.3350 -4.2091 1.5634
C -0.0765 -4.7995 0.4679
C -0.6203 -4.0794 -0.6209
N -0.7552 -2.7753 -0.6098
C -0.3416 -2.1265 0.5153
C -0.4743 -0.7036 0.5756
C -1.0341 -0.0109 -0.6375
C 0.0488 0.2104 -1.7101
H -2.3030 3.6664 -3.5011
H 0.6694 3.6595 -2.1609
H 1.7560 1.3615 -2.2235
H 1.8699 0.9862 0.2333
H 2.1359 2.6269 -0.3050
H -0.6056 2.6422 0.1721
H 0.6070 3.3134 1.2080
H 0.4965 1.6814 2.7760
H -1.1505 1.6975 2.2162
H 0.8665 -0.2575 3.6554
H 1.0707 -2.7220 3.5617
H 0.0122 -5.8775 0.4171
H -0.9468 -4.6056 -1.5094
H -1.5183 0.9237 -0.3674
H -1.7986 -0.6542 -1.0660
H 0.7384 -0.6342 -1.6680
H -0.4174 0.1857 -2.6938

**O/N=C/[C@H]1CCCc2ccccc2[C@H]1OC#Cn1ncnn1, C15H15N5O2**

Rotational constants (GHz): 0.527, 0.162, 0.141

37
O/N=C/[C@H]1CCCc2ccccc2[C@H]1OC#Cn1ncnn1 C15H15N5O2
O 1.0533 3.7605 0.8148
N 0.7836 2.4651 0.4147
C 1.8182 1.7325 0.3279
C 1.6546 0.2801 -0.0300
C 2.2183 -0.5586 1.1237
C 2.2954 -2.0611 0.8872
C 0.9341 -2.7425 0.7284
C 0.3310 -2.5734 -0.6402
C 0.1073 -3.6977 -1.4320
C -0.4286 -3.5963 -2.7119
C -0.7593 -2.3501 -3.2225
C -0.5494 -1.2192 -2.4415
C -0.0035 -1.3152 -1.1629
C 0.2067 -0.0361 -0.4073
O -0.6070 -0.0786 0.8315
C -1.4287 0.8967 0.9753
C -2.2944 1.7344 1.0861
N -2.7313 3.0055 1.3037
N -4.0064 3.3343 1.4869
C -3.9218 4.6445 1.6384
N -2.6555 5.1052 1.5433
N -1.9050 4.0616 1.3332
H 0.1593 4.1054 0.9629
H 2.8084 2.1165 0.5655
H 2.2489 0.0741 -0.9276
H 3.2219 -0.1835 1.3365
H 1.6181 -0.3619 2.0144
H 2.8045 -2.5040 1.7449
H 2.9125 -2.2744 0.0103
H 0.2513 -2.3569 1.4884
H 1.0462 -3.8104 0.9156
H 0.3606 -4.6723 -1.0354
H -0.5877 -4.4880 -3.3015
H -1.1814 -2.2546 -4.2124
H -0.8149 -0.2438 -2.8286
H -0.1854 0.7894 -0.9971
H -4.7738 5.2729 1.8173